Bonds broken and formed (calculated, isolated molecules, 298.15 K, bond dissociation enthalpies in kJ/mol, from a machine-learned potential, ±1.9 kJ/mol)

CCC(=O)OP(=O)(O)O + [H][H] (hydrogen) → CCC=O (propanal) + O=P(O)(O)O (phosphoric acid): ΔH 8.0 kJ/mol
  broken: C-O in CCC(=O)OP(=O)(O)O 426.1, H-H in [H][H] (hydrogen) 435.4
  formed: C-H in CCC=O (propanal) 373.7, O-H in O=P(O)(O)O (phosphoric acid) 479.8

C=C(C)CC(=O)S + [H][H] (hydrogen) → C=C(C)CC=O + S (hydrogen sulfide): ΔH -6.9 kJ/mol
  broken: C-S in C=C(C)CC(=O)S 310.0, H-H in [H][H] (hydrogen) 435.4
  formed: C-H in C=C(C)CC=O 371.8, S-H in S (hydrogen sulfide) 380.5